Reaction enthalpies from bond strengths (computed, gas phase, 298.15 K, bond dissociation enthalpies in kJ/mol, from a machine-learned potential, ±1.7 kJ/mol):

BCCCl + F -> BCCF + Cl
Broken: C-Cl in BCCCl 352, F-H in F 570
Formed: C-F in BCCF 472, Cl-H in Cl 431
ΔH = 922 - 903 = 19 kJ/mol